Enthalpies of isomers, computed (isolated molecules, 298.15 K)

**C12H16N2O2 (±0.011 eV)**

isomer: ΔH relative to the lowest isomer listed (eV)
CO/C(CCC(C)=O)=N/Cc1ccncc1: 0.000
CO/C(CCC(C)=O)=N\Cc1ccncc1: 0.100

**C9H14O (±0.009 eV)**

C=C/C=C(\C=O)C(C)(C)C: 0.000
C=C/C=C(/C=O)C(C)(C)C: 0.054

**C9H14 (±0.008 eV)**

C(=C\C1CC1)/CC1CC1: 0.000
C(=C/C1CC1)/CC1CC1: 0.001

**C6H9ClO2 (±0.018 eV)**

C[C@H]1COC(=O)[C@@H]1CCl: 0.000
CC(=O)/C=C(\O)CCCl: 0.275
C=C(C)CC(=O)OCCl: 0.697
C=CCOC(=O)CCCl: 0.781
COC(=O)[C@H]1C[C@@H]1CCl: 0.901
O=C(CCl)OCC1CC1: 1.178
O/C(=C\[C@H]1CO1)CCCl: 1.924